# Bonds broken and formed, computed (gas phase, 298.15 K, bond dissociation enthalpies in kcal/mol, from a machine-learned potential, ±0.5 kcal/mol)

N#CCC(O)CS + C → CS + CC(O)CC#N
Broken: S-C in N#CCC(O)CS 77.0, C-H in C 104.7
Formed: S-C in CS 74.4, C-H in CC(O)CC#N 103.2
ΔH = 181.7 - 177.6 = 4.1 kcal/mol

N#CCCC1CCC1 + F → FCC1CCC1 + CC#N
Broken: C-C in N#CCCC1CCC1 83.0, F-H in F 136.3
Formed: C-F in FCC1CCC1 112.2, C-H in CC#N 96.3
ΔH = 219.3 - 208.5 = 10.8 kcal/mol

CC(=O)OC1COC(CO)C1 + [H][H] → CC=O + OCC1CC(O)CO1
Broken: C-O in CC(=O)OC1COC(CO)C1 100.6, H-H in [H][H] 104.1
Formed: C-H in CC=O 89.1, O-H in OCC1CC(O)CO1 105.7
ΔH = 204.7 - 194.8 = 9.9 kcal/mol